Geometry, calculated (gas phase, Å, at the energy minimum)

Cc1n[nH]c([C@@H](O)Cl)c1[Si](C)(C)CB(O)O, C8H16BClN2O3Si

Rotational constants (GHz): 0.526, 0.346, 0.315

32
C8H16BClN2O3Si
C 2.3576 -1.9173 0.1279
C 0.8695 -1.8988 0.2481
N 0.2132 -3.0523 0.1590
N -1.0807 -2.7179 0.2786
C -1.2676 -1.3955 0.4328
C -2.6189 -0.7639 0.5781
O -2.7613 0.3724 -0.1709
Cl -3.9065 -1.9986 0.1675
C -0.0134 -0.7908 0.4309
Si 0.3617 1.0275 0.5973
C -0.6050 1.7706 2.0085
C 2.1842 1.2782 0.9308
C -0.0605 1.9333 -1.0094
B -0.0918 0.9524 -2.2168
O -1.2744 0.3128 -2.5141
O 0.9811 0.6207 -2.9966
H 2.8393 -1.5193 1.0192
H 2.6857 -2.9433 -0.0170
H 2.6911 -1.3260 -0.7247
H -1.7974 -3.4189 0.2150
H -2.8396 -0.5096 1.6106
H -2.3821 0.2283 -1.0561
H -0.3261 2.8176 2.1423
H -0.4016 1.2476 2.9440
H -1.6766 1.7356 1.8139
H 2.3680 2.3428 1.0898
H 2.5079 0.7488 1.8273
H 2.8148 0.9509 0.1041
H 0.6722 2.7331 -1.1411
H -1.0415 2.3915 -0.8729
H -1.1751 -0.3209 -3.2287
H 1.7739 1.1090 -2.7772

CSc1coc(C#N)n1, C5H4N2OS

Rotational constants (GHz): 3.735, 0.787, 0.674

13
C5H4N2OS
C 0.7822 0.3594 2.4095
S 1.0055 -1.1697 1.4757
C 0.3540 -0.6531 -0.0542
C 0.8658 -0.8673 -1.2927
O -0.0168 -0.3846 -2.2138
C -1.0153 0.1237 -1.4620
C -2.1052 0.7379 -2.1440
N -2.9894 1.2373 -2.6978
N -0.8686 -0.0034 -0.1846
H -0.2525 0.6809 2.3435
H 1.4492 1.1350 2.0435
H 1.0262 0.1228 3.4417
H 1.7649 -1.3188 -1.6648

NC[C@@H]1CC[C@@H](C(F)F)OCNC1, C8H16F2N2O

Rotational constants (GHz): 1.580, 0.422, 0.366

29
C8H16F2N2O
N 0.0230 2.6098 -2.5202
C -0.9223 2.0797 -1.5389
C -0.2990 0.9582 -0.7136
C -1.3227 0.4309 0.3054
C -1.3624 -1.0884 0.4732
C -0.0940 -1.6990 1.0428
C -0.2274 -3.1919 1.2427
F 0.8810 -3.6735 1.8621
F -1.2847 -3.4651 2.0546
O 0.9826 -1.5311 0.1343
C 2.0033 -0.6665 0.5907
N 1.4564 0.5883 1.0205
C 0.9870 1.4637 -0.0482
H -0.3940 3.3744 -3.0333
H 0.2449 1.8944 -3.2015
H -1.8481 1.7022 -1.9898
H -1.2039 2.8965 -0.8688
H -0.0411 0.1455 -1.3983
H -2.3212 0.7420 -0.0121
H -1.1431 0.8988 1.2754
H -1.5516 -1.5518 -0.5001
H -2.1956 -1.3560 1.1244
H 0.1425 -1.2525 2.0108
H -0.3576 -3.7377 0.3089
H 2.5374 -1.1134 1.4342
H 2.6793 -0.5853 -0.2674
H 2.1088 1.0657 1.6238
H 0.7715 2.4351 0.4029
H 1.7510 1.6268 -0.8145